## Bonds broken and formed, calculated (isolated molecules, 298.15 K, bond dissociation enthalpies in kJ/mol, ±2 kJ/mol)

COC(=O)NC(=O)NF + hydrogen chloride, Cl → O=C(NF)NC(=O)OCCl + hydrogen, [H][H]
Broken: C-H in COC(=O)NC(=O)NF 420, Cl-H in hydrogen chloride, Cl 431
Formed: C-Cl in O=C(NF)NC(=O)OCCl 345, H-H in hydrogen, [H][H] 435
ΔH = 851 - 780 = 71 kJ/mol